Enthalpies of isomers of C13H18 (computed, gas phase, 298.15 K, machine-learned potential, ±0.2 kcal/mol):

| isomer | enthalpy above the lowest of these (kcal/mol) |
| --- | --- |
| CC(C)[C@H]1CC[C@@H]1c1ccccc1 | 0.0 |
| CC(C)[C@H]1CC[C@H]1c1ccccc1 | 2.2 |